**Computed reaction enthalpies from bond strengths (gas phase, 298.15 K, bond dissociation enthalpies in kJ/mol, machine-learned potential, ±2 kJ/mol)**

COCC=COCC(F)F + Br (hydrogen bromide) -> FC(F)CBr + COCC=CO
Broken: C-O in COCC=COCC(F)F 266.9, Br-H in Br (hydrogen bromide) 364.7
Formed: C-Br in FC(F)CBr 293.3, O-H in COCC=CO 362.4
ΔH = 631.6 - 655.7 = -24.1 kJ/mol